**Electron affinities of radicals, computed (isolated molecules, 298.15 K, machine-learned potential, ±2 kJ/mol)**

radical: anion; electron affinity (kJ/mol)
CN1C[C](C#N)CC1=O: CN1C[C-](C#N)CC1=O; 165
CN1CC(C#N)[CH]C1=O: CN1CC(C#N)[CH-]C1=O; 209